Enthalpies of isomers, computed (gas phase, 298.15 K)

C8H8FNO (±2 kJ/mol)

{"isomer": "O[C@H]1N[C@H]1c1ccc(F)cc1", "relative_enthalpy_kj_per_mol": 0}
{"isomer": "F[C@H]1N[C@@H]1Oc1ccccc1", "relative_enthalpy_kj_per_mol": 38}

C13H13N5OS2 (±1.3 kJ/mol)

{"isomer": "COc1cc2nnsc2cc1/C=C(\\c1cnsn1)N(C)C", "relative_enthalpy_kj_per_mol": 0}
{"isomer": "COc1cc2nnsc2cc1/C=C(/c1cnsn1)N(C)C", "relative_enthalpy_kj_per_mol": 9}

C4H4FNOS (±1.5 kJ/mol)

{"isomer": "N#CCSC(=O)CF", "relative_enthalpy_kj_per_mol": 0}
{"isomer": "CSc1coc(F)n1", "relative_enthalpy_kj_per_mol": 21}
{"isomer": "CSc1nc(F)co1", "relative_enthalpy_kj_per_mol": 23}
{"isomer": "FCc1cc(S)no1", "relative_enthalpy_kj_per_mol": 112}

C9H12OS (±0.9 kJ/mol)

{"isomer": "OCCC/C=C/c1cccs1", "relative_enthalpy_kj_per_mol": 0}
{"isomer": "OCCC/C=C\\c1cccs1", "relative_enthalpy_kj_per_mol": 6}

C10H20N2O3S (±3 kJ/mol)

{"isomer": "CC(=O)[C@]1(S(N)(=O)=O)CCC[C@@H](N(C)C)C1", "relative_enthalpy_kj_per_mol": 0}
{"isomer": "C[C@]12CCC[C@H]1[C@@H](N)CCO[C@@H]2S(N)(=O)=O", "relative_enthalpy_kj_per_mol": 12}
{"isomer": "CC(C)(C)[C@]1([C@H](S)NCC(N)=O)CO[C@H]1O", "relative_enthalpy_kj_per_mol": 31}
{"isomer": "CC(=O)[C@H]1CCC[C@H](C)[C@@]1(NN)S(C)(=O)=O", "relative_enthalpy_kj_per_mol": 72}
{"isomer": "CCO[C@H]1[C@@H]2CC[C@H]2CCN[C@H]1S(N)(=O)=O", "relative_enthalpy_kj_per_mol": 95}
{"isomer": "CS(=O)(=O)[C@H]1CCCN[C@H]2[C@@H]1CC[C@H]2NO", "relative_enthalpy_kj_per_mol": 159}

C15H23N3O2S2 (±1.3 kJ/mol)

{"isomer": "OCC[C@H]1CC[C@H](CCC[C@@H]2SCCc3cnnnc3S2)O1", "relative_enthalpy_kj_per_mol": 0}
{"isomer": "OCC[C@H]1CC[C@@H](CCC[C@@H]2SCCc3cnnnc3S2)O1", "relative_enthalpy_kj_per_mol": 7}
{"isomer": "OCC[C@H]1CC[C@H](CCC[C@H]2SCCc3cnnnc3S2)O1", "relative_enthalpy_kj_per_mol": 10}
{"isomer": "OCC[C@H]1CC[C@@H](CCC[C@H]2SCCc3cnnnc3S2)O1", "relative_enthalpy_kj_per_mol": 13}

C11H13N5O (±3 kJ/mol)

{"isomer": "NC(=O)c1ncncc1CCCc1c[nH]cn1", "relative_enthalpy_kj_per_mol": 0}
{"isomer": "CC(C)N(C(=O)c1ncc[nH]1)c1ccncn1", "relative_enthalpy_kj_per_mol": 39}
{"isomer": "O[C@H](c1nnn[nH]1)[C@@H]1CCc2cccnc2C1", "relative_enthalpy_kj_per_mol": 154}
{"isomer": "CN(C)c1cc2c(N)cncc2c(/C=N\\O)n1", "relative_enthalpy_kj_per_mol": 224}
{"isomer": "CN(C)c1cnc(CN(C#N)c2ccc[nH]2)o1", "relative_enthalpy_kj_per_mol": 234}
{"isomer": "c1cc2c(c(NCc3cnno3)n1)CNCC2", "relative_enthalpy_kj_per_mol": 240}

C10H9N9O4 (±1.4 kJ/mol)

{"isomer": "O=[N+]([O-])c1nnn(/C(CCCc2ccon2)=N/c2nnco2)n1", "relative_enthalpy_kj_per_mol": 0}
{"isomer": "O=[N+]([O-])c1nnn(/C(CCCc2ccon2)=N\\c2nnco2)n1", "relative_enthalpy_kj_per_mol": 9}